## Enthalpies of homolysis, calculated (gas phase, 298.15 K, machine-learned potential, ±2 kJ/mol)

### CSc1cnccc1Cc1ccccc1

bond,radicals formed,enthalpy of homolysis (kJ/mol)
C-H,CSc1cnccc1Cc1cc[c]cc1 + [H] (hydrogen atom),473
C-H,CSc1cnccc1Cc1[c]cccc1 + [H] (hydrogen atom),472
C-H,CSc1cnc[c]c1Cc1ccccc1 + [H] (hydrogen atom),471
C-H,CSc1cnccc1Cc1c[c]ccc1 + [H] (hydrogen atom),471
C-H,CSc1cn[c]cc1Cc1ccccc1 + [H] (hydrogen atom),449
C-H,CSc1[c]nccc1Cc1ccccc1 + [H] (hydrogen atom),446
C-H,[CH2]Sc1cnccc1Cc1ccccc1 + [H] (hydrogen atom),396
C-C,[CH2]c1ccncc1SC + [c]1ccccc1 (phenyl radical),388
C-C,CSc1[c]ccnc1 + [CH2]c1ccccc1 (benzyl radical),383
C-S,C[S] + [c]1cnccc1Cc1ccccc1,366
C-H,CSc1cnccc1[CH]c1ccccc1 + [H] (hydrogen atom),352
C-S,[CH3] (methyl radical) + [S]c1cnccc1Cc1ccccc1,283

### O=[N+]([O-])c1cnc(CO)nc1

bond,radicals formed,enthalpy of homolysis (kJ/mol)
O-H,[O]Cc1ncc([N+](=O)[O-])cn1 + [H] (hydrogen atom),458
C-H,O=[N+]([O-])c1[c]nc(CO)nc1 + [H] (hydrogen atom),457
C-C,O=[N+]([O-])c1cn[c]nc1 + [CH2]O,423
C-O,[CH2]c1ncc([N+](=O)[O-])cn1 + [OH] (hydroxyl radical),353
C-H,O=[N+]([O-])c1cnc([CH]O)nc1 + [H] (hydrogen atom),325
C-N,O=[N+][O-] + OCc1nc[c]cn1,297